**Calculated conformers (gas phase, atoms numbered as in the SMILES, hydrogens last, ±0.1 kcal/mol)**

CO/C(Cc1ccc(OC)cc1)=N/CC=O

| conformer | shape | energy above the lowest (kcal/mol) |
| --- | --- | --- |
| 1 | C1-O2-C3-C4 177°; O2-C3-C4-C5 -108°; C3-C4-C5-C6 -128°; C7-C8-O9-C10 0°; C3-N13-C14-C15 164° | 0.00 |
| 2 | C1-O2-C3-C4 -179°; O2-C3-C4-C5 106°; C3-C4-C5-C6 133°; C7-C8-O9-C10 0°; C3-N13-C14-C15 -79° | 0.09 |
| 3 | C1-O2-C3-C4 177°; O2-C3-C4-C5 128°; C3-C4-C5-C6 -50°; C7-C8-O9-C10 -180°; C3-N13-C14-C15 -68° | 0.21 |
| 4 | C1-O2-C3-C4 179°; O2-C3-C4-C5 -115°; C3-C4-C5-C6 -142°; C7-C8-O9-C10 179°; C3-N13-C14-C15 -106° | 0.64 |
| 5 | C1-O2-C3-C4 -180°; O2-C3-C4-C5 -44°; C3-C4-C5-C6 -70°; C7-C8-O9-C10 180°; C3-N13-C14-C15 -78° | 0.98 |

CO/C(Cc1ccc(OC)cc1)=N\CC=O

| conformer | shape | energy above the lowest (kcal/mol) |
| --- | --- | --- |
| 1 | C1-O2-C3-C4 9°; O2-C3-C4-C5 70°; C3-C4-C5-C6 -153°; C7-C8-O9-C10 -179°; C3-N13-C14-C15 -78° | 0.00 |
| 2 | C1-O2-C3-C4 -25°; O2-C3-C4-C5 -66°; C3-C4-C5-C6 137°; C7-C8-O9-C10 -180°; C3-N13-C14-C15 -70° | 0.87 |
| 3 | C1-O2-C3-C4 -26°; O2-C3-C4-C5 -65°; C3-C4-C5-C6 -44°; C7-C8-O9-C10 -179°; C3-N13-C14-C15 -70° | 0.88 |
| 4 | C1-O2-C3-C4 6°; O2-C3-C4-C5 73°; C3-C4-C5-C6 -139°; C7-C8-O9-C10 179°; C3-N13-C14-C15 -177° | 0.91 |

CO/C(Cc1ccc(OC)cc1)=N/CCC#N

| conformer | shape | energy above the lowest (kcal/mol) |
| --- | --- | --- |
| 1 | C1-O2-C3-C4 178°; O2-C3-C4-C5 -108°; C3-C4-C5-C6 57°; C7-C8-O9-C10 0°; C3-N13-C14-C15 -104° | 0.00 |
| 2 | C1-O2-C3-C4 -179°; O2-C3-C4-C5 105°; C3-C4-C5-C6 124°; C7-C8-O9-C10 1°; C3-N13-C14-C15 -171° | 0.83 |
| 3 | C1-O2-C3-C4 176°; O2-C3-C4-C5 -95°; C3-C4-C5-C6 72°; C7-C8-O9-C10 -179°; C3-N13-C14-C15 163° | 0.94 |
| 4 | C1-O2-C3-C4 -178°; O2-C3-C4-C5 98°; C3-C4-C5-C6 129°; C7-C8-O9-C10 -180°; C3-N13-C14-C15 166° | 1.11 |

CO/C(Cc1ccc(OC)cc1)=N\CCC#N

| conformer | shape | energy above the lowest (kcal/mol) |
| --- | --- | --- |
| 1 | C1-O2-C3-C4 -27°; O2-C3-C4-C5 -64°; C3-C4-C5-C6 -46°; C7-C8-O9-C10 -1°; C3-N13-C14-C15 -97° | 0.00 |
| 2 | C1-O2-C3-C4 -8°; O2-C3-C4-C5 -73°; C3-C4-C5-C6 -44°; C7-C8-O9-C10 0°; C3-N13-C14-C15 -179° | 0.48 |
| 3 | C1-O2-C3-C4 -8°; O2-C3-C4-C5 -73°; C3-C4-C5-C6 136°; C7-C8-O9-C10 -1°; C3-N13-C14-C15 180° | 0.58 |
| 4 | C1-O2-C3-C4 -3°; O2-C3-C4-C5 -74°; C3-C4-C5-C6 -40°; C7-C8-O9-C10 0°; C3-N13-C14-C15 -84° | 1.24 |
| 5 | C1-O2-C3-C4 3°; O2-C3-C4-C5 -74°; C3-C4-C5-C6 136°; C7-C8-O9-C10 0°; C3-N13-C14-C15 -83° | 1.37 |